**Electron affinities of radicals (computed, isolated molecules, 298.15 K, ±0.6 kcal/mol)**

radical: anion, electron affinity (kcal/mol)
CC=C[C](C=O)c1ccc(N)cc1: CC=C[C-](C=O)c1ccc(N)cc1, 42.0
CC=CC(C=O)c1ccc([NH])cc1: CC=CC(C=O)c1ccc([NH-])cc1, 44.5
CN(C)C([CH]C=O)Cc1ccncc1: CN(C)C([CH-]C=O)Cc1ccncc1, 52.2
N#Cc1ccc(CC([NH])=N)cc1: N#Cc1ccc(CC(=N)[NH-])cc1, 59.5